Electron affinities of radicals, calculated (gas phase, 298.15 K, ±1.8 kJ/mol)

{"radical": "C=CCSC=C[NH]", "anion": "C=CCSC=C[NH-]", "electron_affinity_kj_per_mol": 154}
{"radical": "[CH2]S(=O)C=CSCC=C", "anion": "C=CCSC=CS([CH2-])=O", "electron_affinity_kj_per_mol": 192}
{"radical": "C=CCSC=C[O]", "anion": "C=CCSC=C[O-]", "electron_affinity_kj_per_mol": 194}
{"radical": "C=CCSC=C[S]", "anion": "C=CCSC=C[S-]", "electron_affinity_kj_per_mol": 218}